Geometry (computed, isolated molecules, Å, at the energy minimum):

41
C14H18N4O5
C 0.59 1.71 -0.57
O 0.39 -1.89 -4.02
O -0.89 -2.74 -2.39
H -2.65 -3.85 1.59
C 0.70 0.68 0.53
H 0.46 3.05 2.32
N 0.35 -2.75 -0.45
C -0.81 -2.91 -1.04
H -0.16 1.24 -3.12
C -1.09 2.09 1.03
C -1.81 -3.53 0.99
H 2.77 1.13 0.90
C 0.57 0.54 -2.72
N 1.30 1.12 -1.69
C -0.15 -1.73 -2.97
H -1.48 1.25 -0.95
H 1.33 -2.86 1.36
H -2.05 1.64 1.29
C -1.96 -3.32 -0.37
C 2.17 0.33 0.46
H 0.11 -0.20 0.22
C 0.37 -2.99 0.87
O -0.24 -0.63 -2.25
H -2.90 -3.45 -0.89
H -0.86 1.02 3.50
H 2.24 -0.77 -1.42
C -1.13 3.53 1.53
H 3.35 0.61 -1.37
H 0.51 -0.03 3.14
N 0.05 1.35 1.64
H 1.15 2.60 -0.24
N -0.65 -3.37 1.63
H 1.21 0.16 -3.51
C 2.36 0.26 -1.08
C -0.37 0.45 2.71
C -0.89 2.05 -0.52
H -1.05 -0.33 2.35
O -2.01 4.29 1.25
O -0.08 3.87 2.29
H -1.17 2.99 -0.98
H 2.44 -0.61 0.94

Structure: CN1[C@@H](C(=O)O)C[C@H]2[C@H]1CCN2COC(=O)Oc1ccncn1

36
C8H20ClN5O2
H -3.22 1.23 0.93
H -0.16 2.80 0.09
H 2.34 -1.77 -0.66
C -0.37 2.05 0.86
C 2.71 1.43 -0.04
C 0.54 0.22 -0.60
N -2.85 0.31 0.74
C -1.56 -0.89 -1.06
H 3.71 1.29 0.37
H -1.30 2.33 1.36
O -3.66 -1.91 -0.83
N -2.27 -2.00 -0.45
H -1.98 -2.85 -0.91
H 0.42 2.08 1.61
H -1.92 -0.72 -2.08
C 1.92 -0.45 1.43
N 2.78 -0.86 -0.74
H 0.16 -1.87 -0.27
O 2.68 -0.57 -2.14
H 0.60 0.88 -1.48
H 2.94 -0.63 1.78
H -1.54 -0.08 2.19
H 1.37 -1.39 1.49
N -0.50 0.72 0.32
C -1.77 0.40 -0.23
Cl -2.36 1.72 -1.40
H 3.60 -0.44 -2.39
H 2.21 2.21 0.53
C 1.96 0.11 0.02
H -3.96 -1.20 -0.25
C -0.05 -1.12 -1.03
H 2.79 1.77 -1.07
H 0.34 -1.45 -1.98
N -2.50 -0.31 1.98
H -2.52 -1.30 1.80
H 1.44 0.25 2.11

Structure: CN1[C@@H](C(C)(C)NO)C[C@@H](NO)[C@@]1(Cl)NN

36
C8H20ClN5O2
N 0.53 0.89 2.74
H -1.44 -2.43 -2.21
H -2.29 -0.16 1.27
H 1.44 -0.84 0.94
H -1.44 -0.34 -3.85
H -0.27 1.78 -4.29
H 1.63 1.99 1.05
N -0.98 -1.59 -2.53
N 0.13 1.40 -2.41
C 1.73 1.57 0.05
C -0.39 -1.39 2.86
C -0.26 -0.13 2.02
Cl 1.94 -0.65 -2.19
H -1.67 -0.14 -1.19
H 2.67 1.02 -0.04
C 0.45 -0.46 0.69
N -0.02 0.96 -3.76
H 0.90 2.05 -2.33
H 0.35 -2.29 -0.47
H 0.87 0.60 -4.10
O -1.98 -1.00 -3.38
O 1.75 0.29 3.21
H -1.17 -1.92 0.36
H -2.08 0.76 2.75
H 0.03 1.09 3.60
H -1.09 -2.10 2.42
C -0.32 -1.49 -0.16
H -0.77 -1.13 3.85
N 0.59 0.71 -0.20
C 0.34 0.32 -1.52
H -1.52 1.43 1.21
H 2.43 0.87 2.84
C -1.62 0.52 1.79
H 0.57 -1.88 2.99
C -0.77 -0.72 -1.39
H 1.74 2.41 -0.65

Structure: CN1[C@@H](C(C)(C)NO)C[C@H](NO)[C@@]1(Cl)NN

36
C8H20ClN5O2
H -0.75 1.10 -3.77
N -1.27 -1.10 -2.13
H -2.16 0.83 0.07
C 0.74 0.37 1.85
C 0.12 1.00 3.09
H 2.29 -1.05 3.92
C -0.20 -0.43 -1.46
H -1.08 -2.76 0.00
N 1.42 -0.88 2.25
C 1.71 1.33 1.17
Cl 1.37 -0.64 -2.50
C -1.10 1.05 0.17
C -0.47 1.08 -1.22
N -1.35 -0.79 -3.52
N 0.07 -0.97 -0.18
H 0.90 1.32 3.77
H -2.20 1.26 -2.24
H 1.91 -1.20 1.42
C -0.40 -0.09 0.91
H 0.53 -2.91 -0.77
H 0.49 1.59 -1.22
H -1.17 -2.10 -2.00
O 2.51 -0.54 3.13
H 2.12 0.89 0.26
O -0.77 1.99 -3.38
H -1.11 -0.65 1.52
H -2.28 -1.04 -3.83
H 1.24 2.28 0.93
H 0.39 -2.67 0.97
C -0.04 -2.40 0.01
H -0.48 1.87 2.82
H -0.52 0.28 3.60
H 2.54 1.52 1.85
N -1.35 1.80 -2.10
H -1.00 2.01 0.67
H -0.66 -1.33 -4.04

Structure: CN1[C@@H](C(C)(C)NO)C[C@H](NO)[C@]1(Cl)NN